## Computed electron affinities of radicals (gas phase, 298.15 K, ±0.02 eV)

radical: anion, electron affinity (eV)
- [NH]C(CCl)C[N+](=O)[O-]: [NH-]C(CCl)C[N+](=O)[O-], 2.043
- N#C[C]1CCOC1: N#C[C-]1CCOC1, 1.531
- O=C([N]c1cnccn1)C1CCCSC1: O=C([N-]c1cnccn1)C1CCCSC1, 3.288
- CCc1nnc(B([O])OC#N)nc1OC(F)(F)F: CCc1nnc(B([O-])OC#N)nc1OC(F)(F)F, 4.711
- CCC1CN[C](C(C)=O)C1: CCC1CN[C-](C(C)=O)C1, 0.869
- [CH2]C(=O)C1CC(CC)CN1: [CH2-]C(=O)C1CC(CC)CN1, 2.083
- COC(C[NH])=NCc1ccc(OC)cc1: COC(C[NH-])=NCc1ccc(OC)cc1, 1.374